# Enthalpies of isomers (computed, gas phase, 298.15 K)

## C4H6O2S (±0.3 kcal/mol)

isomer: ΔH relative to the lowest isomer listed (kcal/mol)
COC(=O)CC=S: 15.0
CC(=S)CC(=O)O: 0.0

## C17H27FN2O3Si (±0.3 kcal/mol)

CC[Si@@](C)(CF)[C@@H]1CCCC[C@@](Oc2cncc(C)c2)(C(=O)O)N1: 1.7
CC[Si@@](C)(CF)[C@H]1CCCC[C@](Oc2cncc(C)c2)(C(=O)O)N1: 0.2
CC[Si@@](C)(CF)[C@H]1CCCC[C@@](Oc2cncc(C)c2)(C(=O)O)N1: 0.1
CC[Si@@](C)(CF)[C@@H]1CCCC[C@](Oc2cncc(C)c2)(C(=O)O)N1: 0.0

## C11H12BN5O3 (±0.3 kcal/mol)

OB(O)[C@@]1(C[C@@H]2Cc3n[nH]nc32)Cc2ncncc2O1: 0.4
OB(O)[C@@]1(C[C@H]2Cc3n[nH]nc32)Cc2ncncc2O1: 0.0

## C7H9ClO3 (±0.2 kcal/mol)

C=C[C@@H](O/C=C\CCl)C(=O)O: 0.3
C=C[C@@H](O/C=C/CCl)C(=O)O: 0.0

## C11H14N2 (±0.2 kcal/mol)

c1cc([C@@H]2C[N@]2C2CCC2)ccn1: 3.4
c1cc([C@@H]2C[N@@]2C2CCC2)ccn1: 0.0

## C10H13NOS (±0.2 kcal/mol)

C[S@@](=O)[C@H]1N[C@H]1Cc1ccccc1: 2.9
C[S@@](=O)[C@@H]1N[C@@H]1Cc1ccccc1: 2.4
C[S@@](=O)[C@H]1N[C@@H]1Cc1ccccc1: 0.2
C[S@@](=O)[C@@H]1N[C@H]1Cc1ccccc1: 0.0

## C9H10N2O2 (±0.6 kcal/mol)

C=CCNc1cccc([N+](=O)[O-])c1: 104.5
NC(=O)c1cccc(NCC=O)c1: 21.6
NC(=O)CC(=O)Nc1ccccc1: 0.0

## C9H17N3 (±0.2 kcal/mol)

C1CC[C@@H]2N[C@@H]3CNN[C@H]3[C@H]2C1: 22.7
C1CC[C@@H]2N[C@H]3CNN[C@@H]3[C@@H]2C1: 16.6
C1CC[C@@H]2N[C@@H]3CNN[C@@H]3[C@@H]2C1: 0.6
C1CC[C@@H]2N[C@@H]3CNN[C@@H]3[C@H]2C1: 0.0